Calculated reaction thermochemistry (isolated molecules, 298.15 K, ±0.05 eV)

reaction: type, ΔH (eV), Gibbs energy of reaction (eV)
CC(=O)c1cnc(C#CCCc2ncn[nH]2)c(C)c1 + [H][H] ⇌ Cc1cc(C(C)O)cnc1C#CCCc1ncn[nH]1: hydrogenation of the C=O bond, -0.527, -0.149
CC(=O)c1cnc(C#CCCc2ncn[nH]2)c(C)c1 + C ⇌ CC#Cc1ncc(C(C)=O)cc1C + CCc1ncn[nH]1: exchange of groups with methane, 0.295, 0.096
CC(=O)c1cnc(C#CCCc2ncn[nH]2)c(C)c1 + O ⇌ Cc1cc(C(C)(O)O)cnc1C#CCCc1ncn[nH]1: hydration of the carbonyl group, -0.145, 0.371
CC(=O)c1cnc(C#CCCc2ncn[nH]2)c(C)c1 + ClCl ⇌ CC(=O)c1cnc(C#CCCc2ncn[nH]2)c(C)c1Cl + Cl: chlorination of the aromatic ring, -1.059, -1.013
CC(=O)c1cnc(C#CCCc2ncn[nH]2)c(C)c1 + CN ⇌ CN=C(C)c1cnc(C#CCCc2ncn[nH]2)c(C)c1 + O: imine formation with methylamine, 0.009, 0.059
CC(=O)c1cnc(C#CCCc2ncn[nH]2)c(C)c1 + ClCl ⇌ CC(=O)c1cnc(C#CCC(Cl)c2ncn[nH]2)c(C)c1 + Cl: chlorination of a saturated carbon, -1.175, -1.138
CC(=O)c1cnc(C#CCCc2ncn[nH]2)c(C)c1 + C#N ⇌ Cc1cc(C(C)(O)C#N)cnc1C#CCCc1ncn[nH]1: addition of hydrogen cyanide to the carbonyl group, -0.293, 0.212
CC(=O)c1cnc(C#CCCc2ncn[nH]2)c(C)c1 + [H][H] ⇌ CC(=O)c1cnc(C=CCCc2ncn[nH]2)c(C)c1: hydrogenation of the C#C bond to C=C, -1.646, -1.255
CC(=O)c1cnc(CCO)c(SC2CCCCC2O)n1 + NO ⇌ CC(=NO)c1cnc(CCO)c(SC2CCCCC2O)n1 + O: oxime formation, -0.221, -0.179
CC(=O)c1cnc(CCO)c(SC2CCCCC2O)n1 + ClCl ⇌ CC(=O)c1nc(SC2CCCCC2O)c(CCO)nc1Cl + Cl: chlorination of the aromatic ring, -0.966, -0.953
CC(=O)c1cnc(CCO)c(SC2CCCCC2O)n1 + ClCl ⇌ CC(=O)c1cnc(CCO)c(SC2CCC(Cl)CC2O)n1 + Cl: chlorination of a saturated carbon, -1.139, -1.097
CC(=O)c1cnc(CCO)c(SC2CCCCC2O)n1 + CO ⇌ COC(C)(O)c1cnc(CCO)c(SC2CCCCC2O)n1: addition of methanol to the carbonyl group, -0.283, 0.297
CC(=O)c1cnc(CCO)c(SC2CCCCC2O)n1 + CN ⇌ CN=C(C)c1cnc(CCO)c(SC2CCCCC2O)n1 + O: imine formation with methylamine, -0.006, 0.030
CC(=O)c1cnc(CCO)c(SC2CCCCC2O)n1 + O ⇌ CC(O)(O)c1cnc(CCO)c(SC2CCCCC2O)n1: hydration of the carbonyl group, -0.036, 0.471
CC(=O)c1cnc(CCO)c(SC2CCCCC2O)n1 + [H][H] ⇌ CC(O)c1cnc(CCO)c(SC2CCCCC2O)n1: hydrogenation of the C=O bond, -0.409, -0.049
CC(=O)c1cnc(CCO)c(SC2CCCCC2O)n1 ⇌ CC(=O)c1cnc(CCO)c(SC2=CCCCC2)n1 + O: loss of water, 0.478, -0.043
CC(=O)c1cnc(CNc2ncc3n[nH]nc3n2)[nH]1 + ClCl ⇌ CC(=O)c1cnc(C(Cl)Nc2ncc3n[nH]nc3n2)[nH]1 + Cl: chlorination of a saturated carbon, -1.204, -1.185
CC(=O)c1cnc(CNc2ncc3n[nH]nc3n2)[nH]1 + C#N ⇌ CC(O)(C#N)c1cnc(CNc2ncc3n[nH]nc3n2)[nH]1: addition of hydrogen cyanide to the carbonyl group, -0.147, 0.373
CC(=O)c1cnc(CNc2ncc3n[nH]nc3n2)[nH]1 + ClCl ⇌ CC(=O)c1[nH]c(CNc2ncc3n[nH]nc3n2)nc1Cl + Cl: chlorination of the aromatic ring, -1.110, -1.054
CC(=O)c1cnc(CNc2ncc3n[nH]nc3n2)[nH]1 + O[N+](=O)[O-] ⇌ CC(=O)c1cnc(CNc2nc([N+](=O)[O-])c3n[nH]nc3n2)[nH]1 + O: nitration of the aromatic ring with nitric acid, -0.967, -0.900
CC(=O)c1cnc(CNc2ncc3n[nH]nc3n2)[nH]1 + [H][H] ⇌ CC(O)c1cnc(CNc2ncc3n[nH]nc3n2)[nH]1: hydrogenation of the C=O bond, -0.394, 0.006
CC(=O)c1cnc(CNc2ncc3n[nH]nc3n2)[nH]1 + O[N+](=O)[O-] ⇌ CC(=O)c1[nH]c(CNc2ncc3n[nH]nc3n2)nc1[N+](=O)[O-] + O: nitration of the aromatic ring with nitric acid, -1.060, -0.956
CC(=O)c1cnc(CNc2ncc3n[nH]nc3n2)[nH]1 + ClCl ⇌ O=C(CCl)c1cnc(CNc2ncc3n[nH]nc3n2)[nH]1 + Cl: chlorination of a saturated carbon, -1.038, -0.986
CC(=O)c1cnc(CNc2ncc3n[nH]nc3n2)[nH]1 + ClCl ⇌ CC(=O)c1cnc(CNc2nc(Cl)c3n[nH]nc3n2)[nH]1 + Cl: chlorination of the aromatic ring, -1.211, -1.179
CC(=O)c1cnc2nccnc2n1 + ClCl ⇌ CC(=O)c1cnc2nc(Cl)cnc2n1 + Cl: chlorination of the aromatic ring, -1.303, -1.278
CC(=O)c1cnc2nccnc2n1 + O[N+](=O)[O-] ⇌ CC(=O)c1nc2nccnc2nc1[N+](=O)[O-] + O: nitration of the aromatic ring with nitric acid, -0.884, -0.827
CC(=O)c1cnc2nccnc2n1 + C#N ⇌ CC(O)(C#N)c1cnc2nccnc2n1: addition of hydrogen cyanide to the carbonyl group, -0.417, 0.096
CC(=O)c1cnc2nccnc2n1 + O ⇌ CC(O)(O)c1cnc2nccnc2n1: hydration of the carbonyl group, -0.246, 0.275
CC(=O)c1cnc2nccnc2n1 + C ⇌ CC=O + Cc1cnc2nccnc2n1: exchange of groups with methane, 0.319, 0.203
CC(=O)c1cnc2nccnc2n1 + ClCl ⇌ CC(=O)c1cnc2ncc(Cl)nc2n1 + Cl: chlorination of the aromatic ring, -1.300, -1.278
CC(=O)c1cnc2nccnc2n1 + C ⇌ CC + O=Cc1cnc2nccnc2n1: exchange of groups with methane, 0.463, 0.436
CC(=O)c1cnc2nccnc2n1 + [H][H] ⇌ CC(O)c1cnc2nccnc2n1: hydrogenation of the C=O bond, -0.685, -0.286